Enthalpies of isomers (calculated, isolated molecules, 298.15 K)

**C13H15NO2 (±1.1 kJ/mol)**

isomer	ΔH relative to the lowest isomer listed (kJ/mol)
NC(=O)[C@@H]1CCC(=O)[C@H](c2ccccc2)C1	0.4
NC(=O)[C@@H]1CCC(=O)[C@@H](c2ccccc2)C1	0.0

**C10H14N2O2 (±3 kJ/mol)**

isomer	ΔH relative to the lowest isomer listed (kJ/mol)
COC1(/C=C/c2noc(C)n2)CCC1	305.8
CC(C)(C)Oc1cnccc1/C=N/O	245.6
Cc1cc(O)c(N(C)C)cc1/C=N/O	237.2
c1cncc(CO[C@@H]2CCNCO2)c1	149.2
CC(=O)NCN(C)/C=C/c1ccco1	147.5
NCCC(=O)C[C@@H](O)c1ccncc1	91.8
COCCC(=O)NCc1ccncc1	91.7
CN(C)CNc1cccc(C(=O)O)c1	54.2
CCNC(=O)[C@@H](N)Oc1ccccc1	51.5
CC(=O)O[C@@H](CN)Cc1ccncc1	45.1
NCc1ccc(CCO)cc1C(N)=O	12.6
Cc1ccc(CNC(=O)[C@@H](N)O)cc1	0.0

**C10H15FN4O3 (±1.2 kJ/mol)**

isomer	ΔH relative to the lowest isomer listed (kJ/mol)
CC(=O)[C@@H]1C[C@@H]([C@@H](O)n2ncnc2O)C[C@@H](F)N1	19.9
CC(=O)[C@@H]1C[C@H]([C@@H](O)n2ncnc2O)C[C@@H](F)N1	16.6
CC(=O)[C@@H]1C[C@@H]([C@H](O)n2ncnc2O)C[C@H](F)N1	7.1
CC(=O)[C@@H]1C[C@@H]([C@H](O)n2ncnc2O)C[C@@H](F)N1	0.0

**C10H14O2 (±0.9 kJ/mol)**

isomer	ΔH relative to the lowest isomer listed (kJ/mol)
COC(=O)/C=C\C=C/C1CCC1	14.1
COC(=O)/C=C\C=C\C1CCC1	5.9
COC(=O)/C=C/C=C\C1CCC1	5.4
COC(=O)/C=C/C=C/C1CCC1	0.0